Fish of single atoms of Cl, Na and O, Na4Cl4O6, computed

Start (Å):
O 6.03 0.00 -0.02
O 4.24 0.99 0.02
O 2.25 1.77 -0.07
O 0.39 2.91 -0.12
Na -2.95 0.37 -0.05
Cl -4.53 -0.91 -0.04
Na -6.02 -2.20 0.04
O -5.99 0.09 -0.11
Cl -5.95 2.12 0.03
Cl -4.55 0.91 0.03
O -1.25 -1.84 0.02
Cl 0.34 -2.81 -0.08
Na 2.36 -1.96 -0.05
Na 4.15 -1.01 0.08

Relaxed: Na4Cl4O4 and O2 (oxygen)
Energy released: 701 kcal/mol, ±2%

Heated to 2200 K, 1.5 ps at each temperature: Na2Cl2O, Na2Cl2, 2 O2 (oxygen) and O

* * *

Spiral of single atoms of O, O29

Start (Å):
O (-0.42, 0.79, -0.11); O (-1.42, -0.09, -0.06); O (-1.18, -1.48, -0.03); O (0.18, -2.21, -0.04); O (1.50, -1.85, -0.01); O (2.50, -0.76, 0.01); O (2.82, 0.59, 0.02); O (2.36, 2.08, -0.00); O (1.33, 2.94, 0.08); O (0.05, 3.50, 0.02); O (-1.38, 3.27, -0.01); O (-2.80, 2.77, -0.01); O (-3.72, 1.61, 0.12); O (-4.18, 0.21, -0.07); O (-4.19, -1.19, -0.02); O (-3.73, -2.51, 0.04); O (-2.79, -3.66, -0.03); O (-1.68, -4.54, 0.06); O (-0.24, -4.94, -0.02); O (1.24, -4.92, 0.07); O (2.65, -4.45, -0.00); O (3.85, -3.67, 0.04); O (4.88, -2.45, -0.03); O (5.48, -1.22, -0.05); O (5.61, 0.26, -0.08); O (5.47, 1.60, -0.08); O (5.07, 3.07, -0.04); O (4.21, 4.17, -0.05); O (3.16, 5.30, -0.05)

Relaxed: 13 O2 (oxygen) and 3 O
Energy released: 42.2 eV, ±2%

Heated to 2200 K, 1.5 ps at each temperature: O3, 12 O2 (oxygen) and 2 O

* * *

Stick-man of single atoms of C, H and S, C6H6S7

Start (Å):
S (1.25, -0.04, 0.04); H (0.63, 1.10, -0.11); C (-0.62, 1.07, 0.06); S (-1.18, -0.11, -0.01); H (-0.73, -1.04, 0.04); C (0.75, -1.29, -0.02); S (-0.12, -2.63, -0.10); H (-0.03, -3.90, -0.06); C (-0.10, -5.23, -0.01); S (-3.04, -1.56, -0.02); H (-1.68, -2.11, 0.02); C (1.93, -1.36, 0.06); S (3.07, -0.68, 0.06); H (-2.12, -8.75, 0.06); C (-1.52, -7.77, 0.06); S (-0.96, -6.76, 0.01); H (0.97, -6.83, -0.05); C (1.57, -7.73, -0.03); S (2.30, -8.81, 0.03)

Relaxed: C2H3S, C2S3, CH2S, HS and CS
Energy released: 991 kcal/mol, ±2%

Relaxed positions (Å):
S 1.31 -0.36 0.68
H -1.58 0.78 -1.43
C -1.40 0.61 -0.36
S -2.77 0.23 0.44
H -3.81 0.20 -0.45
C 1.08 -1.56 -0.57
S 0.08 -2.05 -1.73
H 1.74 -4.71 -1.18
C 1.33 -5.39 -0.45
S -3.53 -3.25 0.02
H -2.29 -2.93 -0.38
C 2.29 -1.75 0.14
S 3.62 -2.60 0.37
H -1.68 -6.33 1.24
C -0.60 -6.45 1.05
S -0.31 -5.29 -0.10
H 1.94 -6.12 0.07
C 3.15 -8.65 0.97
S 1.81 -8.81 1.68

Heated to 2200 K, 1.5 ps at each temperature: C2H4S2, C2S3, CH2S and CS

* * *

Wheel of single atoms of Cl and Na, Na11Cl15

Start (Å):
Cl (6.67, 2.45, 0.10); Cl (5.52, 4.64, 0.04); Na (3.65, 6.43, 0.06); Cl (1.10, 7.09, -0.03); Na (-1.29, 7.18, -0.14); Cl (-3.70, 6.51, -0.07); Cl (-5.46, 4.66, 0.01); Na (-6.64, 2.52, -0.02); Cl (-7.53, 0.02, -0.06); Cl (-6.89, -2.54, 0.03); Cl (-5.51, -4.70, 0.02); Na (-3.75, -6.54, 0.06); Cl (-1.19, -7.20, -0.04); Cl (1.14, -7.17, 0.03); Cl (3.71, -6.41, -0.05); Na (5.45, -4.56, 0.05); Cl (6.77, -2.52, 0.03); Cl (-5.00, 0.00, -0.05); Na (-2.44, 0.13, -0.04); Na (0.01, 0.02, 0.06); Na (2.40, 0.08, 0.01); Na (5.07, 0.06, -0.07); Cl (0.07, -4.92, 0.11); Na (0.02, -2.49, 0.03); Cl (-0.02, 2.45, -0.10); Na (0.05, 5.01, 0.08)

Relaxed: Na11Cl15
Energy released: 2413 kJ/mol, ±2%

Relaxed positions (Å):
Cl (5.21, 4.86, 0.20); Cl (1.97, 0.86, -1.02); Na (-0.03, 2.15, 0.30); Cl (1.57, 4.04, 1.23); Na (3.03, 6.25, 0.75); Cl (1.05, 7.76, 0.33); Cl (-2.09, 3.77, -0.16); Na (-6.80, -2.20, -1.17); Cl (-7.06, -4.76, -1.62); Cl (-5.48, -4.37, -0.03); Cl (-3.90, -3.87, 1.58); Na (-3.12, -2.03, -0.26); Cl (-1.95, -5.84, 1.05); Cl (-0.49, -7.18, 0.62); Cl (2.17, -2.96, -0.07); Na (3.68, -0.87, 0.05); Cl (5.44, 0.92, 0.76); Cl (-5.13, -0.34, -0.85); Na (-3.49, 1.59, -0.19); Na (0.32, -1.25, -1.04); Na (3.55, 2.73, 0.04); Na (6.81, 3.04, 0.93); Cl (-1.34, -3.14, -1.84); Na (0.26, -4.63, -0.52); Cl (-1.51, -0.04, 0.50); Na (-0.45, 5.71, 0.46)

Heated to 2200 K, 1.5 ps at each temperature: Na11Cl11 and 2 Cl2